Conformers, calculated (gas phase, atoms numbered as in the SMILES, hydrogens last, ±0.004 eV)

**F[C@@H]1CCCCC[C@H]1CNc1ncc2c(n1)CCN2**

{"conformer": "1", "shape": "C7-C8-C9-N10 63°; C8-C9-N10-C11 91°; C9-N10-C11-N12 7°", "delta_e_ev": 0.000}
{"conformer": "2", "shape": "C7-C8-C9-N10 -157°; C8-C9-N10-C11 73°; C9-N10-C11-N12 15°", "delta_e_ev": 0.029}
{"conformer": "3", "shape": "C7-C8-C9-N10 71°; C8-C9-N10-C11 -114°; C9-N10-C11-N12 8°", "delta_e_ev": 0.037}
{"conformer": "4", "shape": "C7-C8-C9-N10 -56°; C8-C9-N10-C11 97°; C9-N10-C11-N12 -170°", "delta_e_ev": 0.080}
{"conformer": "5", "shape": "C7-C8-C9-N10 -64°; C8-C9-N10-C11 93°; C9-N10-C11-N12 -162°", "delta_e_ev": 0.086}

**F[C@@H]1CCCCC[C@@H]1OCc1ccnnn1**

{"conformer": "1", "shape": "C7-C8-O9-C10 161°; C8-O9-C10-C11 -166°; O9-C10-C11-C12 2°", "delta_e_ev": 0.000}
{"conformer": "2", "shape": "C7-C8-O9-C10 162°; C8-O9-C10-C11 -168°; O9-C10-C11-C12 4°", "delta_e_ev": 0.001}
{"conformer": "3", "shape": "C7-C8-O9-C10 165°; C8-O9-C10-C11 -161°; O9-C10-C11-C12 4°", "delta_e_ev": 0.006}
{"conformer": "4", "shape": "C7-C8-O9-C10 80°; C8-O9-C10-C11 -170°; O9-C10-C11-C12 6°", "delta_e_ev": 0.029}
{"conformer": "5", "shape": "C7-C8-O9-C10 77°; C8-O9-C10-C11 78°; O9-C10-C11-C12 18°", "delta_e_ev": 0.037}

**F[C@@H]1CCCCCC[C@@H]1Oc1ccc[nH]1**

{"conformer": "1", "shape": "C8-C9-O10-C11 117°; C9-O10-C11-C12 -113°", "delta_e_ev": 0.000}
{"conformer": "2", "shape": "C8-C9-O10-C11 123°; C9-O10-C11-C12 -114°", "delta_e_ev": 0.006}
{"conformer": "3", "shape": "C8-C9-O10-C11 80°; C9-O10-C11-C12 1°", "delta_e_ev": 0.039}
{"conformer": "4", "shape": "C8-C9-O10-C11 161°; C9-O10-C11-C12 -8°", "delta_e_ev": 0.070}
{"conformer": "5", "shape": "C8-C9-O10-C11 76°; C9-O10-C11-C12 1°", "delta_e_ev": 0.071}

**F[C@@H]1CCCNC1**

{"conformer": "1", "shape": "F1 on C2 axial", "delta_e_ev": 0.000}
{"conformer": "2", "shape": "F1 on C2 equatorial", "delta_e_ev": 0.034}
{"conformer": "3", "shape": "differs in other angles", "delta_e_ev": 0.246}

**F[C@@H]1CCCN[C@@H]1OC(F)(F)F**

{"conformer": "1", "shape": "N6-C7-O8-C9 95°; C7-O8-C9-F10 -55°; F1 on C2 equatorial; O8 on C7 axial", "delta_e_ev": 0.000}
{"conformer": "2", "shape": "N6-C7-O8-C9 155°; C7-O8-C9-F10 -24°; F1 on C2 equatorial; O8 on C7 axial", "delta_e_ev": 0.118}
{"conformer": "3", "shape": "N6-C7-O8-C9 101°; C7-O8-C9-F10 -176°; F1 on C2 axial; O8 on C7 equatorial", "delta_e_ev": 0.192}
{"conformer": "4", "shape": "N6-C7-O8-C9 105°; C7-O8-C9-F10 -55°; F1 on C2 axial; O8 on C7 equatorial", "delta_e_ev": 0.239}
{"conformer": "5", "shape": "N6-C7-O8-C9 173°; C7-O8-C9-F10 -42°; F1 on C2 axial; O8 on C7 equatorial", "delta_e_ev": 0.256}

**F[C@@H]1CCCOC[C@@H]1Cl**

{"conformer": "1", "shape": "differs in other angles", "delta_e_ev": 0.000}
{"conformer": "2", "shape": "differs in other angles", "delta_e_ev": 0.021}
{"conformer": "3", "shape": "differs in other angles", "delta_e_ev": 0.070}
{"conformer": "4", "shape": "differs in other angles", "delta_e_ev": 0.087}
{"conformer": "5", "shape": "differs in other angles", "delta_e_ev": 0.171}